Conformers, computed (gas phase, atoms numbered as in the SMILES, hydrogens last, ±0.1 kcal/mol):

COC(=O)[C@@H](N)C(C)C:

conformer  shape                                                                                                    energy above the lowest (kcal/mol)
1          C1-O2-C3-O4 -1°; O2-C3-C5-N6 166°; C3-C5-N6-H14 40°; C3-C5-C7-C8 170°                                    0.00
2          C1-O2-C3-O4 -2°; O2-C3-C5-N6 137°; C3-C5-N6-H14 48°; C3-C5-C7-C8 172°                                    0.38
3          C1-O2-C3-O4 -1°; O2-C3-C5-N6 -177°; C3-C5-N6-H14 -17°; C3-C5-C7-C8 179°; hydrogen bond N6-H···O4 2.18 Å  0.66
4          C1-O2-C3-O4 -2°; O2-C3-C5-N6 145°; C3-C5-N6-H14 45°; C3-C5-C7-C8 60°                                     0.87
5          C1-O2-C3-O4 -1°; O2-C3-C5-N6 156°; C3-C5-N6-H14 162°; C3-C5-C7-C8 -64°                                   1.22

COC(=O)[C@@H](N)C(F)(F)F:

conformer  shape                                                                     energy above the lowest (kcal/mol)
1          C1-O2-C3-O4 -2°; O2-C3-C5-N6 147°; C3-C5-N6-H15 169°; C3-C5-C7-F8 60°     0.00
2          C1-O2-C3-O4 -1°; O2-C3-C5-N6 -42°; C3-C5-N6-H15 -180°; C3-C5-C7-F8 54°    1.07
3          C1-O2-C3-O4 -2°; O2-C3-C5-N6 -167°; C3-C5-N6-H15 -149°; C3-C5-C7-F8 -49°  1.29
4          C1-O2-C3-O4 1°; O2-C3-C5-N6 -52°; C3-C5-N6-H15 51°; C3-C5-C7-F8 -77°      1.93
5          C1-O2-C3-O4 1°; O2-C3-C5-N6 48°; C3-C5-N6-H15 -50°; C3-C5-C7-F8 -176°     3.00